Computed enthalpies of homolysis (gas phase, 298.15 K, ±0.02 eV)

OCC=C(O)Cc1ccc(Cl)cc1

bond,radicals formed,enthalpy of homolysis (eV)
C-O,[OH] + [CH2]C=C(O)Cc1ccc(Cl)cc1,3.518
C-C,[CH2]O + [CH]=C(O)Cc1ccc(Cl)cc1,4.426
C-O,OCC=[C]Cc1ccc(Cl)cc1 + [OH],4.863
C-C,O[C]=CCO + [CH2]c1ccc(Cl)cc1,3.982
C-C,[CH2]C(O)=CCO + Clc1cc[c]cc1,3.957
C-Cl,OCC=C(O)Cc1cc[c]cc1 + [Cl],4.211
O-H,[O]CC=C(O)Cc1ccc(Cl)cc1 + [H],4.495
C-H,O[CH]C=C(O)Cc1ccc(Cl)cc1 + [H],3.507
C-H,OC[C]=C(O)Cc1ccc(Cl)cc1 + [H],4.932
O-H,[O]C(=CCO)Cc1ccc(Cl)cc1 + [H],3.659
C-H,OCC=C(O)[CH]c1ccc(Cl)cc1 + [H],3.652
C-H,OCC=C(O)Cc1[c]cc(Cl)cc1 + [H],4.899
C-H,OCC=C(O)Cc1c[c]c(Cl)cc1 + [H],4.959

OCC=C(O)Cc1ccncc1

bond,radicals formed,enthalpy of homolysis (eV)
C-O,[OH] + [CH2]C=C(O)Cc1ccncc1,3.513
C-C,[CH2]O + [CH]=C(O)Cc1ccncc1,4.428
C-O,OCC=[C]Cc1ccncc1 + [OH],4.865
C-C,O[C]=CCO + [CH2]c1ccncc1,4.023
C-C,[CH2]C(O)=CCO + [c]1ccncc1,3.912
O-H,[O]CC=C(O)Cc1ccncc1 + [H],4.497
C-H,O[CH]C=C(O)Cc1ccncc1 + [H],3.518
C-H,OC[C]=C(O)Cc1ccncc1 + [H],4.930
O-H,[O]C(=CCO)Cc1ccncc1 + [H],3.669
C-H,OCC=C(O)[CH]c1ccncc1 + [H],3.523
C-H,OCC=C(O)Cc1[c]cncc1 + [H],4.910
C-H,OCC=C(O)Cc1c[c]ncc1 + [H],4.651

OCCC(O)=CC1CCC1

bond,radicals formed,enthalpy of homolysis (eV)
C-O,[OH] + [CH2]CC(O)=CC1CCC1,4.196
C-C,[CH2]O + [CH2]C(O)=CC1CCC1,3.253
C-C,[CH2]CO + O[C]=CC1CCC1,4.510
C-O,OCC[C]=CC1CCC1 + [OH],4.761
C-C,[CH]=C(O)CCO + [CH]1CCC1,4.518
O-H,[O]CCC(O)=CC1CCC1 + [H],4.577
C-H,O[CH]CC(O)=CC1CCC1 + [H],4.158
C-H,OC[CH]C(O)=CC1CCC1 + [H],3.776
O-H,[O]C(=CC1CCC1)CCO + [H],3.469
C-H,OCCC(O)=[C]C1CCC1 + [H],4.791
C-H,OCCC(O)=C[C]1CCC1 + [H],3.668
C-H,OCCC(O)=CC1[CH]CC1 + [H],4.367
C-H,OCCC(O)=CC1C[CH]C1 + [H],4.351